**Geometry, calculated (isolated molecules, Å, at the energy minimum)**

**C[S@@](=O)/C=C/C=N/c1ccccc1, C10H11NOS**

24
C10H11NOS
H -4.144 -2.657 1.536
H 2.747 2.675 -3.499
C -2.526 -1.284 1.259
H -2.667 -4.621 1.840
C 1.939 1.763 -0.984
H 2.410 0.945 -1.518
O 1.798 4.341 -0.502
C -0.862 -3.486 1.596
C -0.310 -2.233 1.353
H -0.211 -4.335 1.751
C 2.265 3.490 -2.962
H 0.769 -0.560 -0.401
H 2.654 4.446 -3.304
C -1.143 -1.128 1.168
N -0.644 0.170 0.935
H 0.764 -2.104 1.340
C -3.071 -2.541 1.481
C 0.927 1.601 -0.126
H 1.183 3.453 -3.073
H 0.519 2.461 0.392
H -3.155 -0.413 1.144
C 0.343 0.296 0.132
C -2.241 -3.646 1.651
S 2.656 3.368 -1.209

Rotational constants (GHz): 2.731, 0.212, 0.207

**C[S@@](=O)/C=C/C=N\c1ccccc1, C10H11NOS**

24
C10H11NOS
C 0.672 -0.546 2.405
C -0.608 0.054 -3.698
H 0.556 -1.727 -3.412
H 1.782 -0.836 -1.458
H -0.057 -0.546 0.449
C 0.622 -0.080 1.154
H -1.146 -0.335 -4.550
H -2.003 -1.824 4.481
H -0.332 2.860 -1.802
C -1.315 -1.091 4.067
O -1.179 -2.272 1.706
H -0.677 -0.689 4.852
H 2.048 1.517 1.523
C 0.347 -0.727 -3.058
N 1.489 1.612 -0.409
C -0.859 1.345 -3.240
S -0.304 -1.957 2.855
C 1.438 1.063 0.744
H -1.858 -0.300 3.554
H -1.594 1.961 -3.738
C 0.771 1.055 -1.490
C -0.162 1.852 -2.152
H 1.335 -0.154 3.168
C 1.034 -0.234 -1.955

Rotational constants (GHz): 1.388, 0.333, 0.300

**C[S@@](=O)/C=C\C=N\c1ccccc1, C10H11NOS**

24
C10H11NOS
C 0.246 2.839 -3.235
H -0.639 0.014 0.577
H 0.706 3.762 -1.352
S -1.141 -1.243 3.217
H -0.185 1.632 -4.959
H 0.679 1.645 -0.089
C -0.010 0.443 -3.187
H 0.136 -2.631 4.696
C -0.250 -0.852 0.049
C 0.468 1.644 -1.150
H 0.265 3.767 -3.787
C -0.006 1.638 -3.893
N 0.185 -0.810 -1.156
O -0.933 0.145 2.747
H -0.047 -0.955 5.276
H -0.186 -0.501 -3.684
H 0.073 -2.972 0.106
C 0.204 0.440 -1.809
C -0.556 -2.395 2.007
C 0.162 -1.581 4.413
C 0.490 2.835 -1.865
H -0.539 -3.412 2.384
H 1.116 -1.313 3.964
C -0.236 -2.141 0.729

Rotational constants (GHz): 1.976, 0.282, 0.255

**NC(=O)c1oc(C(F)(F)F)nc1[C@@H](NO)c1cnc[nH]1, C9H8F3N5O3**

28
C9H8F3N5O3
N 1.725 0.487 0.281
H -2.636 -0.914 -0.096
F 3.896 2.200 0.410
C 2.904 2.599 -0.364
C -1.169 -1.104 2.690
H 2.850 -1.917 0.448
H -0.311 -2.014 -0.464
C -1.097 -1.175 1.324
H 0.724 -2.959 1.456
C -3.158 -0.799 1.977
F 2.409 3.734 0.129
C 0.062 0.637 -1.196
N -1.197 1.379 -3.079
O 2.105 -2.462 0.180
C 1.839 1.543 -0.445
C 0.040 -1.410 0.380
O 0.882 1.727 -1.368
N -2.466 -0.874 3.090
O -1.910 -0.419 -1.900
N -2.381 -0.984 0.879
C -1.102 0.481 -2.080
C 0.570 -0.124 -0.189
H -0.365 -1.205 3.397
F 3.387 2.866 -1.578
N 1.100 -2.077 1.125
H -0.511 2.099 -3.208
H -1.974 1.305 -3.709
H -4.216 -0.620 1.909

Rotational constants (GHz): 0.480, 0.228, 0.197

**NC(=O)[C@@H]1CN(C=O)CCO1, C6H10N2O3**

21
C6H10N2O3
H 1.228 1.457 1.179
C -0.262 -0.408 -0.999
H -0.805 1.427 -0.027
H -3.772 -0.618 1.574
H 1.539 0.126 2.319
O 2.984 0.651 -2.123
O -3.078 0.124 -0.736
O -0.247 0.027 1.380
C -0.894 0.350 0.162
N -2.806 -0.372 1.464
H 1.131 0.507 -2.946
H 1.848 -1.446 0.468
C 1.850 -0.377 0.241
H -0.447 -1.478 -0.864
C 1.133 0.378 1.343
N 1.159 -0.148 -1.011
H 2.875 -0.034 0.127
C 1.804 0.370 -2.087
H -2.155 -0.466 2.221
C -2.374 0.021 0.251
H -0.711 -0.091 -1.937

Rotational constants (GHz): 2.344, 0.689, 0.559

**CP(C)NC[C@@]1(P(C)C)CCCC[C@H]1N, C11H26N2P2**

41
C11H26N2P2
C 1.930 3.055 0.082
H 2.412 3.985 -0.221
C 0.575 -1.104 2.746
H 0.533 0.917 -1.161
H -1.290 3.821 -1.683
C -0.481 -3.398 -1.267
H -1.477 -2.078 1.108
H -1.347 1.739 0.909
H 0.575 -2.199 2.770
H -0.074 -1.875 -3.755
H 1.553 0.463 1.650
C -1.337 -0.986 1.076
H 1.767 -0.870 -0.477
H 2.338 2.758 1.047
H 0.604 -3.508 -1.273
P 0.128 3.355 0.243
H 2.168 2.288 -0.657
C -0.215 3.746 -1.525
H -3.257 -0.497 1.571
H 1.099 -2.252 0.369
C -0.375 0.754 -0.578
C -0.348 -0.712 -0.086
H -0.000 -0.202 -3.218
C -0.828 -0.587 2.463
H 0.195 3.007 -2.215
H -3.016 -0.611 -0.035
H -1.534 -0.975 3.202
C 0.143 -1.233 -2.902
C 1.530 -0.627 1.661
H 1.184 -1.383 -2.613
H -0.829 0.497 2.549
P -1.036 -1.670 -1.559
H -0.874 -3.770 -0.322
H -0.897 -4.016 -2.063
N -0.439 1.767 0.465
H 0.228 4.716 -1.756
C 1.066 -1.161 0.309
N -2.601 -0.284 0.830
H 2.544 -0.981 1.860
H 0.901 -0.765 3.730
H -1.216 0.877 -1.273

Rotational constants (GHz): 0.605, 0.352, 0.296